**Calculated geometry and vibrations (gas phase, Å, at the energy minimum)**

SCOc1nnoc1CCc1ccncc1, C10H11N3O2S:

Frequencies (harmonic, cm-1): 20, 45, 55, 67, 73, 117, 136, 187, 230, 255, 286, 310, 349, 383, 394, 496, 503, 514, 589, 617, 663, 678, 688, 714, 733, 756, 758, 788, 812, 825, 890, 939, 961, 982, 995, 1005, 1009, 1016, 1028, 1079, 1092, 1105, 1149, 1177, 1230, 1239, 1246, 1263, 1278, 1299, 1342, 1357, 1370, 1378, 1421, 1440, 1447, 1481, 1487, 1499, 1532, 1610, 1649, 1692, 2700, 3051, 3061, 3093, 3103, 3116, 3170, 3170, 3171, 3187, 3194
Zero-point energy: 5.564 eV
Entropy at 298.15 K (vibrations below 60 cm^-1 counted as 60): 508.0 J/(mol K)
Rotational constants (GHz): 0.644, 0.448, 0.346

27
SCOc1nnoc1CCc1ccncc1 C10H11N3O2S
S 1.815 0.410 -1.951
C 3.077 0.560 -0.676
O 2.591 1.080 0.562
C 1.885 0.195 1.286
N 2.407 -0.995 1.728
N 1.563 -1.599 2.437
O 0.388 -0.789 2.510
C 0.622 0.302 1.770
C -0.447 1.318 1.613
C -1.788 0.694 1.194
C -1.691 -0.012 -0.129
C -1.845 0.676 -1.328
C -1.688 -0.004 -2.529
N -1.393 -1.304 -2.614
C -1.256 -1.963 -1.460
C -1.391 -1.371 -0.209
H 1.280 -0.738 -1.516
H 3.795 1.290 -1.035
H 3.568 -0.395 -0.510
H -0.107 2.032 0.863
H -0.578 1.856 2.553
H -2.113 -0.005 1.964
H -2.530 1.490 1.134
H -2.077 1.733 -1.333
H -1.801 0.520 -3.470
H -1.026 -3.017 -1.540
H -1.264 -1.963 0.687

SCc1cc(CC[C@H]2NCCCS2)c2nnncc2c1, C14H18N4S2:

Frequencies (harmonic, cm-1): 21, 23, 45, 59, 80, 97, 117, 135, 172, 188, 197, 238, 258, 281, 302, 315, 327, 350, 380, 400, 430, 452, 465, 518, 528, 537, 550, 572, 638, 658, 679, 695, 698, 726, 784, 804, 810, 829, 851, 865, 876, 882, 886, 910, 924, 952, 962, 965, 976, 1000, 1009, 1042, 1057, 1079, 1109, 1124, 1167, 1170, 1182, 1188, 1203, 1221, 1226, 1259, 1261, 1277, 1280, 1287, 1310, 1319, 1340, 1365, 1376, 1383, 1386, 1390, 1396, 1432, 1452, 1472, 1476, 1479, 1486, 1488, 1494, 1501, 1552, 1590, 1631, 1663, 2702, 3020, 3026, 3028, 3031, 3039, 3055, 3074, 3079, 3086, 3095, 3105, 3125, 3130, 3151, 3164, 3176, 3471
Zero-point energy: 8.374 eV
Entropy at 298.15 K (vibrations below 60 cm^-1 counted as 60): 579.2 J/(mol K)
Rotational constants (GHz): 0.488, 0.195, 0.169

38
SCc1cc(CC[C@H]2NCCCS2)c2nnncc2c1 C14H18N4S2
S 2.199 -1.274 -5.163
C 1.623 -1.996 -3.592
C 0.867 -1.018 -2.747
C 1.562 -0.273 -1.764
C 0.948 0.655 -0.954
C 1.715 1.375 0.121
C 2.012 0.522 1.362
C 0.812 0.119 2.212
N -0.009 1.248 2.541
C -1.094 0.935 3.465
C -2.063 -0.135 2.968
C -1.357 -1.454 2.692
S -0.087 -1.288 1.409
C -0.442 0.864 -1.154
N -1.101 1.761 -0.359
N -2.369 1.952 -0.473
N -3.113 1.282 -1.401
C -2.519 0.419 -2.187
C -1.141 0.134 -2.124
C -0.481 -0.816 -2.924
H 2.883 -0.263 -4.615
H 0.983 -2.823 -3.892
H 2.472 -2.406 -3.050
H 2.623 -0.458 -1.634
H 1.185 2.279 0.412
H 2.673 1.687 -0.297
H 2.671 1.106 2.007
H 2.553 -0.380 1.069
H 1.187 -0.298 3.151
H -0.394 1.660 1.696
H -0.643 0.605 4.406
H -1.632 1.858 3.672
H -2.559 0.215 2.060
H -2.833 -0.295 3.727
H -0.888 -1.834 3.603
H -2.051 -2.211 2.332
H -3.157 -0.085 -2.904
H -1.035 -1.371 -3.670

Sc1[nH]cnc1C/C=N/c1ccncn1, C9H9N5S:

Frequencies (harmonic, cm-1): 8, 22, 40, 82, 132, 183, 198, 203, 213, 284, 298, 382, 393, 397, 492, 502, 547, 563, 639, 666, 685, 702, 761, 796, 837, 841, 874, 934, 956, 962, 982, 997, 1009, 1020, 1061, 1085, 1102, 1149, 1185, 1211, 1217, 1233, 1280, 1290, 1321, 1331, 1359, 1389, 1421, 1463, 1466, 1497, 1510, 1594, 1596, 1626, 1700, 2670, 3058, 3076, 3131, 3181, 3188, 3224, 3262, 3664
Zero-point energy: 4.844 eV
Entropy at 298.15 K (vibrations below 60 cm^-1 counted as 60): 484.0 J/(mol K)
Rotational constants (GHz): 1.137, 0.244, 0.231

24
Sc1[nH]cnc1C/C=N/c1ccncn1 C9H9N5S
S -0.827 -0.367 -3.560
C 0.784 -0.278 -2.900
N 1.817 -1.086 -3.330
C 2.924 -0.723 -2.641
N 2.679 0.258 -1.802
C 1.346 0.552 -1.961
C 0.661 1.584 -1.128
C 0.279 0.982 0.187
N -0.938 0.927 0.561
C -1.197 0.262 1.771
C -2.212 0.740 2.597
C -2.445 0.041 3.765
N -1.755 -1.057 4.101
C -0.822 -1.428 3.231
N -0.499 -0.832 2.082
H -1.360 -1.154 -2.615
H 1.739 -1.797 -4.034
H 3.878 -1.197 -2.788
H 1.353 2.411 -0.962
H -0.236 1.950 -1.624
H 1.082 0.558 0.794
H -2.780 1.615 2.321
H -3.214 0.356 4.459
H -0.258 -2.319 3.478

Sc1[nH]cnc1C/C=N\c1ccncn1, C9H9N5S:

Frequencies (harmonic, cm-1): 27, 34, 70, 86, 95, 190, 203, 231, 254, 285, 362, 383, 406, 462, 496, 502, 536, 577, 641, 663, 684, 698, 758, 806, 827, 832, 869, 886, 957, 979, 989, 1001, 1004, 1019, 1044, 1087, 1089, 1143, 1186, 1219, 1221, 1232, 1273, 1293, 1322, 1326, 1359, 1413, 1432, 1465, 1466, 1502, 1513, 1590, 1597, 1627, 1732, 2604, 3049, 3118, 3134, 3177, 3184, 3222, 3264, 3668
Zero-point energy: 4.858 eV
Entropy at 298.15 K (vibrations below 60 cm^-1 counted as 60): 477.8 J/(mol K)
Rotational constants (GHz): 1.130, 0.341, 0.276

24
Sc1[nH]cnc1C/C=N\c1ccncn1 C9H9N5S
S -2.258 1.493 0.250
C -0.854 2.262 -0.448
N -0.950 3.386 -1.240
C 0.309 3.735 -1.603
N 1.203 2.911 -1.109
C 0.489 1.993 -0.374
C 1.154 0.834 0.290
C 1.564 -0.161 -0.762
N 1.235 -1.385 -0.859
C 0.376 -1.989 0.056
C 0.870 -2.965 0.925
C -0.045 -3.586 1.749
N -1.356 -3.301 1.725
C -1.712 -2.367 0.854
N -0.923 -1.686 0.016
H -1.992 0.267 -0.240
H -1.808 3.838 -1.502
H 0.518 4.594 -2.216
H 2.056 1.186 0.794
H 0.488 0.383 1.024
H 2.212 0.232 -1.541
H 1.920 -3.215 0.936
H 0.269 -4.343 2.456
H -2.765 -2.118 0.818